**Calculated isomers (isolated molecules, 298.15 K)**

C14H19NO (±0.7 kcal/mol)

isomer: ΔH relative to the lowest isomer listed (kcal/mol)
CC(=O)N[C@H]1CC[C@@H](Cc2ccccc2)C1: 0.0
CC(C)(C)N1C[C@H](c2ccccc2)CC1=O: 1.6
Cc1ccc(/C=N/C(=O)CC(C)(C)C)cc1: 13.4
Cc1ccc(CC(=O)/N=C/C(C)(C)C)cc1: 14.7
CC(C)CNC(=O)c1cccc(C2CC2)c1: 20.9
c1ccc(CO[C@]23CCC[C@H]2NCC3)cc1: 29.8

C13H18N4O3S (±0.3 kcal/mol)

CS(=O)(=O)[C@H](C#N)[C@@]1(N)C[C@H](CCO)Cc2cnncc21: 0.0
CS(=O)(=O)[C@H](C#N)[C@]1(N)C[C@@H](CCO)Cc2cnncc21: 0.5
CS(=O)(=O)[C@H](C#N)[C@@]1(N)C[C@@H](CCO)Cc2cnncc21: 0.7
CS(=O)(=O)[C@H](C#N)[C@]1(N)C[C@H](CCO)Cc2cnncc21: 1.4

C11H11ClO2 (±0.2 kcal/mol)

O=C(/C=C/Cc1ccccc1)OCCl: 0.0
O=C(/C=C\Cc1ccccc1)OCCl: 0.8

C11H14ClOP (±0.2 kcal/mol)

CP(C)/C=C/[C@H](O)c1ccc(Cl)cc1: 0.0
CP(C)/C=C\[C@H](O)c1ccc(Cl)cc1: 0.2

C6H11NS (±0.4 kcal/mol)

CS[C@H](C)CCC#N: 0.0
C=C(C)C(=N)CSC: 14.3

C15H18N8O (±0.3 kcal/mol)

C(#C[C@H]1N[C@@H]2CCOC[C@@H]2N1)c1ncccc1CNc1nn[nH]n1: 0.0
C(#C[C@@H]1N[C@@H]2CCOC[C@@H]2N1)c1ncccc1CNc1nn[nH]n1: 0.8
C(#C[C@H]1N[C@H]2CCOC[C@@H]2N1)c1ncccc1CNc1nn[nH]n1: 3.8
C(#C[C@H]1N[C@@H]2CCOC[C@H]2N1)c1ncccc1CNc1nn[nH]n1: 6.8

C16H30N2O2S2 (±0.9 kcal/mol)

O=S(=O)(C1CCNCC1)[C@H]1CCCCS[C@@H]2NCCCC[C@H]21: 0.0
C[C@H](C1CC1)[C@H]1CCC[C@@H](CN[C@@H]2CC[C@H]2S)[C@@H]1S(N)(=O)=O: 17.0

C6H11ClOSi (±0.4 kcal/mol)

C[Si](C)(C)CC(Cl)=C=O: 0.0
O=C1[C@H](CCl)CC[C@@H]1[SiH3]: 0.2